## Binding of pairs of molecules, calculated (isolated molecules, best geometry found, against the relaxed molecules far apart, ±0.1 kcal/mol)

| pair | binding energy (kcal/mol) | closest contact |
| --- | --- | --- |
| Oc1ccccc1 with FF | 1.4 | O···F 2.67 Å |
| CNC(=O)CS with c1cnc[nH]1 | 9.3 | O···H 1.87 Å |
| OB(O)[C@@H]1CO1 with OC=O | 13.4 | O···H 1.73 Å |

15
Oc1ccccc1 and FF, binding energy 1.4 kcal/mol
O -0.119 -0.412 -1.949
C -0.300 -0.070 -0.639
C -1.560 -0.003 -0.055
C -1.678 0.354 1.285
C -0.548 0.643 2.039
C 0.707 0.571 1.443
C 0.838 0.216 0.107
H -0.974 -0.585 -2.348
H -2.441 -0.228 -0.642
H -2.660 0.405 1.734
H -0.643 0.920 3.078
H 1.594 0.792 2.020
H 1.806 0.156 -0.368
F 2.321 -1.198 -2.705
F 3.658 -1.561 -3.000

22
CNC(=O)CS and c1cnc[nH]1, binding energy 9.3 kcal/mol
C 0.253 0.232 1.726
N -0.182 -1.145 1.607
C -0.268 -1.753 0.420
O 0.017 -1.209 -0.644
C -0.763 -3.189 0.392
S -0.928 -4.062 1.967
H -0.491 0.919 1.325
H 1.179 0.378 1.177
H 0.418 0.455 2.775
H -0.456 -1.673 2.419
H -0.124 -3.743 -0.290
H -1.760 -3.176 -0.047
H 0.378 -4.263 2.173
C -0.687 2.415 -1.570
C -0.105 3.626 -1.831
N 1.259 3.492 -1.933
C 1.487 2.212 -1.735
N 0.346 1.515 -1.515
H -1.711 2.119 -1.433
H -0.587 4.580 -1.954
H 2.454 1.741 -1.745
H 0.270 0.528 -1.287

16
OB(O)[C@@H]1CO1 and OC=O, binding energy 13.4 kcal/mol
O 0.701 1.450 0.382
B -0.001 0.342 0.642
O -0.556 -0.424 -0.365
C -0.227 -0.181 2.103
C 0.233 -1.536 2.450
O -1.139 -1.318 2.153
H 0.770 1.656 -0.567
H -1.083 -1.126 0.038
H -0.354 0.505 2.932
H 0.442 -1.770 3.485
H 0.774 -2.120 1.715
O -0.443 0.103 -3.030
C 0.261 1.199 -3.223
O 0.780 1.872 -2.363
H -0.488 -0.095 -2.066
H 0.330 1.443 -4.285